Conformers, computed (gas phase, atoms numbered as in the SMILES, hydrogens last, from a machine-learned potential, ±0.4 kJ/mol):

COC(=O)c1nncc(C(C)=O)c1C(=O)OC:

conformer: shape, relative energy (kJ/mol)
1: C1-O2-C3-O4 -1°; O2-C3-C5-N6 -35°; C8-C9-C10-C11 -16°; C9-C13-C14-O15 105°; C13-C14-O16-C17 180°, 0.00
2: C1-O2-C3-O4 1°; O2-C3-C5-N6 20°; C8-C9-C10-C11 -153°; C9-C13-C14-O15 68°; C13-C14-O16-C17 -174°, 0.69
3: C1-O2-C3-O4 0°; O2-C3-C5-N6 2°; C8-C9-C10-C11 -13°; C9-C13-C14-O15 -83°; C13-C14-O16-C17 179°, 1.01
4: C1-O2-C3-O4 -5°; O2-C3-C5-N6 135°; C8-C9-C10-C11 -19°; C9-C13-C14-O15 112°; C13-C14-O16-C17 177°, 5.31
5: C1-O2-C3-O4 -3°; O2-C3-C5-N6 135°; C8-C9-C10-C11 -33°; C9-C13-C14-O15 -63°; C13-C14-O16-C17 179°, 6.32

O=C(N[C@H]1CCCCS1)c1ccnnc1:

1: O1-C2-N3-C4 -7°; C2-N3-C4-C5 74°; O1-C2-C10-C11 -162°; N3 on C4 axial, 0.00
2: O1-C2-N3-C4 -6°; C2-N3-C4-C5 80°; O1-C2-C10-C11 17°, 13.29
3: O1-C2-N3-C4 1°; C2-N3-C4-C5 84°; O1-C2-C10-C11 -18°, 14.56
4: O1-C2-N3-C4 -6°; C2-N3-C4-C5 75°; O1-C2-C10-C11 154°, 14.83
5: O1-C2-N3-C4 -3°; C2-N3-C4-C5 77°; O1-C2-C10-C11 153°, 16.35

CC[C@H]1CCC[C@H](S(C)(=O)=O)O1:

1: C1-C2-C3-C4 178°; C6-C7-S8-C9 -179°; C2 on C3 equatorial; S8 on C7 axial, 0.00
2: C1-C2-C3-C4 -58°; C6-C7-S8-C9 178°; C2 on C3 equatorial; S8 on C7 axial, 4.53
3: C1-C2-C3-C4 176°; C6-C7-S8-C9 180°, 10.07
4: C1-C2-C3-C4 61°; C6-C7-S8-C9 180°, 12.46
5: C1-C2-C3-C4 -176°; C6-C7-S8-C9 -73°; C2 on C3 axial; S8 on C7 equatorial, 12.98

CC[C@H]1CCC[C@@H](S(C)(=O)=O)O1:

1: C1-C2-C3-C4 177°; C6-C7-S8-C9 173°; C2 on C3 equatorial; S8 on C7 equatorial, 0.00
2: C1-C2-C3-C4 65°; C6-C7-S8-C9 173°; C2 on C3 equatorial; S8 on C7 equatorial, 2.43
3: C1-C2-C3-C4 -60°; C6-C7-S8-C9 174°; C2 on C3 equatorial; S8 on C7 equatorial, 3.32
4: C1-C2-C3-C4 64°; C6-C7-S8-C9 73°; C2 on C3 equatorial; S8 on C7 equatorial, 5.40
5: C1-C2-C3-C4 -61°; C6-C7-S8-C9 74°; C2 on C3 equatorial; S8 on C7 equatorial, 6.82

CC(=O)NCC(=O)OC(=O)CN:

1: C1-C2-N4-C5 172°; C2-N4-C5-C6 -62°; N4-C5-C6-O7 -25°; C5-C6-O8-C9 -176°; C6-O8-C9-O10 -108°, 0.00
2: C1-C2-N4-C5 177°; C2-N4-C5-C6 -87°; N4-C5-C6-O7 -101°; C5-C6-O8-C9 59°; C6-O8-C9-O10 16°; hydrogen bond N12-H···O3 2.27 Å, 3.31
3: C1-C2-N4-C5 -180°; C2-N4-C5-C6 165°; N4-C5-C6-O7 12°; C5-C6-O8-C9 -26°; C6-O8-C9-O10 -12°, 3.91
4: C1-C2-N4-C5 177°; C2-N4-C5-C6 -65°; N4-C5-C6-O7 162°; C5-C6-O8-C9 -52°; C6-O8-C9-O10 -14°, 5.93
5: C1-C2-N4-C5 -177°; C2-N4-C5-C6 -171°; N4-C5-C6-O7 -11°; C5-C6-O8-C9 22°; C6-O8-C9-O10 13°, 9.72

COc1c(Cl)[nH]c(C#Cc2cccn2P(C)C)c1Cl:

1: C1-O2-C3-C4 -104°; C13-N14-P15-C16 126°, 0.00
2: C1-O2-C3-C4 -103°; C13-N14-P15-C16 -130°, 0.49
3: C1-O2-C3-C4 -104°; C13-N14-P15-C16 -129°, 0.58
4: C1-O2-C3-C4 -105°; C13-N14-P15-C16 95°, 8.92
5: C1-O2-C3-C4 -105°; C13-N14-P15-C16 53°, 9.15